# Bond strengths (calculated, gas phase, 298.15 K, ±0.5 kcal/mol)

## NC(=O)CNS(=O)(=O)CBr

bond  radicals formed                 bond dissociation enthalpy (kcal/mol)
N-H   [NH]C(=O)CNS(=O)(=O)CBr + [H]   113.5
N-H   NC(=O)C[N]S(=O)(=O)CBr + [H]    102.5
C-N   [NH2] + O=[C]CNS(=O)(=O)CBr     101.7
C-H   NC(=O)CNS(=O)(=O)[CH]Br + [H]   98.3
C-N   [CH2]C(N)=O + [NH]S(=O)(=O)CBr  87.8
C-H   NC(=O)[CH]NS(=O)(=O)CBr + [H]   87.0
C-C   N[C]=O + [CH2]NS(=O)(=O)CBr     83.0
N-S   [NH]CC(N)=O + O=[S](=O)CBr      75.2
C-S   NC(=O)CN[S](=O)=O + [CH2]Br     69.9
C-Br  [CH2]S(=O)(=O)NCC(N)=O + [Br]   68.5

## NC(=O)CNS(=O)(=O)CC(F)(F)F

bond  radicals formed                       bond dissociation enthalpy (kcal/mol)
C-F   NC(=O)CNS(=O)(=O)C[C](F)F + [F]       125.8
N-H   [NH]C(=O)CNS(=O)(=O)CC(F)(F)F + [H]   114.0
N-H   NC(=O)C[N]S(=O)(=O)CC(F)(F)F + [H]    103.1
C-H   NC(=O)CNS(=O)(=O)[CH]C(F)(F)F + [H]   102.9
C-N   [NH2] + O=[C]CNS(=O)(=O)CC(F)(F)F     101.2
C-C   [CH2]S(=O)(=O)NCC(N)=O + F[C](F)F     96.9
C-H   NC(=O)[CH]NS(=O)(=O)CC(F)(F)F + [H]   88.9
C-N   [CH2]C(N)=O + [NH]S(=O)(=O)CC(F)(F)F  88.1
C-C   N[C]=O + [CH2]NS(=O)(=O)CC(F)(F)F     83.3
N-S   [NH]CC(N)=O + O=[S](=O)CC(F)(F)F      75.2
C-S   NC(=O)CN[S](=O)=O + [CH2]C(F)(F)F     71.1

## NC(=O)CNS(=O)(=O)CC(N)=O

bond  radicals formed                     bond dissociation enthalpy (kcal/mol)
N-H   [NH]C(=O)CS(=O)(=O)NCC(N)=O + [H]   115.1
N-H   [NH]C(=O)CNS(=O)(=O)CC(N)=O + [H]   114.0
N-H   NC(=O)C[N]S(=O)(=O)CC(N)=O + [H]    103.1
C-N   NC(=O)CNS(=O)(=O)C[C]=O + [NH2]     102.6
C-N   [NH2] + NC(=O)CS(=O)(=O)NC[C]=O     102.2
C-H   NC(=O)[CH]S(=O)(=O)NCC(N)=O + [H]   101.1
C-C   [CH2]S(=O)(=O)NCC(N)=O + N[C]=O     90.8
C-N   [CH2]C(N)=O + [NH]S(=O)(=O)CC(N)=O  89.9
C-H   NC(=O)[CH]NS(=O)(=O)CC(N)=O + [H]   88.9
C-C   N[C]=O + [CH2]NS(=O)(=O)CC(N)=O     84.9
N-S   [NH]CC(N)=O + NC(=O)C[S](=O)=O      76.2
C-S   NC(=O)CN[S](=O)=O + [CH2]C(N)=O     72.6

## NC(=O)CNS(=O)(=O)CC1CC1

bond  radicals formed                    bond dissociation enthalpy (kcal/mol)
N-H   [NH]C(=O)CNS(=O)(=O)CC1CC1 + [H]   113.5
C-H   NC(=O)CNS(=O)(=O)CC1[CH]C1 + [H]   109.1
C-H   NC(=O)CNS(=O)(=O)C[C]1CC1 + [H]    107.3
C-C   [CH2]S(=O)(=O)NCC(N)=O + [CH]1CC1  101.7
C-N   [NH2] + O=[C]CNS(=O)(=O)CC1CC1     101.0
N-H   NC(=O)C[N]S(=O)(=O)CC1CC1 + [H]    100.6
C-H   NC(=O)CNS(=O)(=O)[CH]C1CC1 + [H]   97.0
C-H   NC(=O)[CH]NS(=O)(=O)CC1CC1 + [H]   86.7
C-N   [CH2]C(N)=O + [NH]S(=O)(=O)CC1CC1  85.8
C-C   N[C]=O + [CH2]NS(=O)(=O)CC1CC1     83.8
N-S   [NH]CC(N)=O + O=[S](=O)CC1CC1      72.9
C-S   NC(=O)CN[S](=O)=O + [CH2]C1CC1     72.7

## NC(=O)CNS(=O)(=O)CC=O

bond  radicals formed                  bond dissociation enthalpy (kcal/mol)
N-H   [NH]C(=O)CNS(=O)(=O)CC=O + [H]   113.1
N-H   NC(=O)C[N]S(=O)(=O)CC=O + [H]    103.6
C-N   [NH2] + O=[C]CNS(=O)(=O)CC=O     100.7
C-H   NC(=O)CNS(=O)(=O)[CH]C=O + [H]   96.8
C-H   NC(=O)CNS(=O)(=O)C[C]=O + [H]    90.0
C-N   [CH2]C(N)=O + [NH]S(=O)(=O)CC=O  87.9
C-H   NC(=O)[CH]NS(=O)(=O)CC=O + [H]   87.9
C-C   N[C]=O + [CH2]NS(=O)(=O)CC=O     83.9
C-C   [CH2]S(=O)(=O)NCC(N)=O + [CH]=O  83.7
N-S   [NH]CC(N)=O + O=CC[S](=O)=O      75.5
C-S   NC(=O)CN[S](=O)=O + [CH2]C=O     65.6

## NC(=O)CNS(=O)(=O)CCO

bond  radicals formed                  bond dissociation enthalpy (kcal/mol)
N-H   [NH]C(=O)CNS(=O)(=O)CCO + [H]    114.8
O-H   NC(=O)CNS(=O)(=O)CC[O] + [H]     109.6
N-H   NC(=O)C[N]S(=O)(=O)CCO + [H]     106.2
C-N   [NH2] + O=[C]CNS(=O)(=O)CCO      103.2
C-H   NC(=O)CNS(=O)(=O)[CH]CO + [H]    101.2
C-O   [CH2]CS(=O)(=O)NCC(N)=O + [OH]   97.0
C-H   NC(=O)[CH]NS(=O)(=O)CCO + [H]    93.9
C-C   [CH2]S(=O)(=O)NCC(N)=O + [CH2]O  93.1
C-H   NC(=O)CNS(=O)(=O)C[CH]O + [H]    92.7
C-N   [CH2]C(N)=O + [NH]S(=O)(=O)CCO   88.4
C-C   N[C]=O + [CH2]NS(=O)(=O)CCO      85.9
C-S   NC(=O)CN[S](=O)=O + [CH2]CO      79.0
N-S   [NH]CC(N)=O + O=[S](=O)CCO       75.8